Heats of reaction (calculated, isolated molecules, 298.15 K, ±0.5 kcal/mol):

reaction	type	ΔH (kcal/mol)	ΔG (kcal/mol)	log10 K
ethane, CC + CSCC(N)CC=O ⇌ CSCC(N)CC(C)=O + methane, C	reverse of the exchange of groups with methane	-10.2	-9.8	7.2
CSCC(N)CC(C)O ⇌ CSCC(N)CC(C)=O + hydrogen, [H][H]	reverse of the hydrogenation of the C=O bond	14.4	4.5	-3.3
CC(N)CO + dimethyl sulfide, CSC ⇌ CSCC(N)CO + methane, C	reverse of the exchange of groups with methane	-3.7	-2.0	1.5
C=C(N)CSC + water, O ⇌ CSCC(N)CO	reverse of the loss of water	-2.7	8.5	-6.2